Geometry, computed (isolated molecules, Å, at the energy minimum)

39
C13H16F2N6O2
H 0.46 -0.41 -4.06
O -1.71 2.07 -0.87
C -2.24 1.01 -1.16
F -2.24 -1.08 -2.31
C 1.72 -0.71 1.99
C 1.61 -0.72 -0.36
N 1.85 -1.38 0.92
N 2.39 1.57 1.87
F -1.82 0.72 -3.46
C -0.12 -0.04 -2.02
C -1.60 0.14 -2.26
H 0.29 0.97 -2.02
N 2.22 2.88 1.86
H -3.70 0.98 0.23
N 1.01 3.42 1.99
H 3.36 -1.54 -1.31
H -0.39 -0.07 0.12
C -1.18 0.45 2.54
H -3.68 -0.40 -0.83
C 1.35 0.74 2.06
C -1.08 -0.95 3.07
O -2.26 0.98 2.34
C 0.11 -0.66 -0.64
C 0.07 1.24 2.27
H 0.16 -1.87 -3.11
C 2.29 -1.51 -1.47
H -2.07 -1.28 3.37
H -0.30 -1.67 -0.61
N -3.33 0.50 -0.58
H 1.90 -1.22 2.93
H -1.00 3.11 2.26
N 2.01 -0.87 -2.75
H 2.02 0.29 -0.37
H -0.69 -1.62 2.30
H 2.54 -1.30 -3.49
H -0.40 -1.00 3.91
C -0.04 2.62 2.18
C 0.59 -0.86 -3.08
H 1.91 -2.55 -1.42

Structure: CC(=O)c1cnnnc1/C=N\[C@H]1CNC[C@@H](C(F)(F)C(N)=O)C1

27
C13H9N5
H -0.10 5.85 0.36
C -1.30 2.41 1.68
C 0.27 -0.87 -0.31
H -2.45 3.53 3.09
H -1.69 5.72 2.25
C -0.23 -4.40 -0.13
N 1.22 -5.40 -1.78
C -1.76 3.58 2.26
C 1.21 -3.11 -1.53
C -0.40 2.48 0.61
C -0.44 4.89 0.73
H -0.98 -4.49 0.65
N -0.22 -2.01 0.10
C 1.26 -0.73 -1.33
H 1.60 0.26 -1.59
C 1.73 -1.86 -1.94
H 0.72 3.74 -0.69
H -0.03 -6.49 -0.57
N 1.68 -4.23 -2.14
H 2.48 -1.83 -2.72
C 0.28 -5.48 -0.80
H -1.62 1.44 2.03
C 0.03 3.72 0.14
N -0.28 0.26 0.38
C -1.33 4.82 1.79
C 0.24 -3.13 -0.50
N 0.13 1.35 -0.06

Structure: c1ccc(/N=N/c2ccc3nnccc3n2)cc1

12
C4H5BrO2
H -1.16 -1.45 -0.50
C -0.56 -0.74 -1.05
O 1.69 -0.02 1.75
H 1.37 0.34 -0.70
H -0.25 -1.02 -2.04
O -0.51 -0.45 1.89
H 1.60 -0.18 2.69
C -0.82 0.69 -0.78
C 0.45 -0.16 1.22
H -1.59 0.96 -0.07
Br -0.66 1.96 -2.19
C 0.44 0.07 -0.23

Structure: O=C(O)[C@H]1C[C@@H]1Br

23
C9H8FNO3S
O -2.49 2.25 3.21
O -0.70 3.47 3.19
C 0.27 2.24 0.99
C 1.24 -1.37 -1.49
F 1.33 -4.34 -1.65
H 0.15 -4.04 -0.06
C 0.70 1.56 -0.15
S 2.86 -1.41 -1.44
C -1.76 0.90 0.99
N -1.42 2.59 2.74
C -1.31 0.24 -0.15
C -0.08 0.57 -0.72
H 1.05 0.46 -2.54
H -0.41 -0.54 -2.53
C 0.43 -0.18 -1.93
O 0.40 -2.35 -1.10
H -2.70 0.67 1.45
H 1.66 1.81 -0.59
H -1.92 -0.54 -0.59
C -0.95 1.89 1.53
H 0.86 3.01 1.45
H 1.83 -3.34 0.01
C 0.95 -3.55 -0.60

Structure: O=[N+]([O-])c1ccc(CC(=S)OCF)cc1